# Computed enthalpies of homolysis of [SiH3]C1C=COC1 (gas phase, 298.15 K, from a machine-learned potential, ±0.4 kcal/mol)

{"bond": "C-H", "radicals_formed": "[SiH3]C1[C]=COC1 + [H]", "enthalpy_of_homolysis_kcal_per_mol": 118.5}
{"bond": "C-H", "radicals_formed": "[SiH3]C1C=[C]OC1 + [H]", "enthalpy_of_homolysis_kcal_per_mol": 116.4}
{"bond": "Si-H", "radicals_formed": "[SiH2]C1C=COC1 + [H]", "enthalpy_of_homolysis_kcal_per_mol": 91.8}
{"bond": "C-H", "radicals_formed": "[SiH3]C1[CH]OC=C1 + [H]", "enthalpy_of_homolysis_kcal_per_mol": 91.4}
{"bond": "C-H", "radicals_formed": "[SiH3][C]1C=COC1 + [H]", "enthalpy_of_homolysis_kcal_per_mol": 77.0}
{"bond": "C-Si", "radicals_formed": "[SiH3] + [CH]1C=COC1", "enthalpy_of_homolysis_kcal_per_mol": 66.5}